Enthalpies of isomers, calculated (isolated molecules, 298.15 K):

C4H6BNO4 (±0.5 kcal/mol)

| isomer | ΔH relative to the lowest isomer listed (kcal/mol) |
| --- | --- |
| N#C[C@H](CB(O)O)C(=O)O | 0.0 |
| N#C[C@H](O)C(=O)CB(O)O | 16.9 |
| C#C[C@H](NB(O)O)C(=O)O | 19.9 |
| O=[N+]([O-])/C=C/C=C/B(O)O | 90.1 |

C10H22N2S (±0.2 kcal/mol)

| isomer | ΔH relative to the lowest isomer listed (kcal/mol) |
| --- | --- |
| CC(C)(C)[C@H]1N[C@](C)(CN)CCS1 | 0.0 |
| CC(C)(C)[C@H]1N[C@@](C)(CN)CCS1 | 0.0 |

C11H9N (±0.2 kcal/mol)

| isomer | ΔH relative to the lowest isomer listed (kcal/mol) |
| --- | --- |
| C#C/C=C/C=N/c1ccccc1 | 0.0 |
| C#C/C=C\C=N\c1ccccc1 | 0.0 |
| C#C/C=C/C=N\c1ccccc1 | 2.8 |
| C#C/C=C\C=N/c1ccccc1 | 3.0 |

C9H9F3O3S (±0.7 kcal/mol)

| isomer | ΔH relative to the lowest isomer listed (kcal/mol) |
| --- | --- |
| CC(=O)O[C@H](COC(F)(F)F)c1cccs1 | 0.0 |
| CS(=O)(=O)OCc1ccc(C(F)(F)F)cc1 | 5.6 |
| CS(=O)(=O)c1cccc(COC(F)(F)F)c1 | 10.9 |
| CS(=O)(=O)[C@H](OC(F)(F)F)c1ccccc1 | 13.1 |
| O=C(COC(F)(F)F)C[C@H](O)c1cccs1 | 13.9 |
| CS(=O)(=O)c1cccc(OCC(F)(F)F)c1 | 18.6 |
| COc1ccc(C(F)(F)F)c(S(C)(=O)=O)c1 | 23.8 |

C8H13BrN8OS (±0.3 kcal/mol)

| isomer | ΔH relative to the lowest isomer listed (kcal/mol) |
| --- | --- |
| N#CN(CS[C@]1(Br)CNC[C@H](NO)C1)c1nnn[nH]1 | 0.0 |
| N#CN(CS[C@]1(Br)CNC[C@@H](NO)C1)c1nnn[nH]1 | 5.0 |

C10H10ClF (±0.2 kcal/mol)

| isomer | ΔH relative to the lowest isomer listed (kcal/mol) |
| --- | --- |
| FC/C=C/Cc1ccc(Cl)cc1 | 0.0 |
| FC/C=C\Cc1ccc(Cl)cc1 | 1.8 |

C8H12O4 (±0.2 kcal/mol)

| isomer | ΔH relative to the lowest isomer listed (kcal/mol) |
| --- | --- |
| COC[C@H]1COC(=O)[C@@H]1C(C)=O | 0.0 |
| COC[C@H]1COC(=O)[C@H]1C(C)=O | 2.1 |

C9H10NP (±0.5 kcal/mol)

| isomer | ΔH relative to the lowest isomer listed (kcal/mol) |
| --- | --- |
| CP(C)c1ccc(C#N)cc1 | 0.0 |
| Cc1ccc([P@H]CC#N)cc1 | 4.2 |
| CC[P@H]c1ccc(C#N)cc1 | 5.7 |
| C#Cc1cccnc1P(C)C | 37.8 |
| C#CC[P@H]c1ccc(N)cc1 | 39.0 |
| CC#CC[P@H]c1ccncc1 | 43.1 |